# Deprotonation enthalpies of O=CNC(B(O)O)C(=O)O (calculated, gas phase, 298.15 K, from a machine-learned potential, ±0.5 kcal/mol)

| ion formed | atom | deprotonation enthalpy (kcal/mol) |
| --- | --- | --- |
| O=CNC(B(O)O)C(=O)[O-] | O | 324.6 |
| O=C[N-]C(B(O)O)C(=O)O | N | 328.0 |
| O=CN[C-](B(O)O)C(=O)O | C | 335.0 |
| O=CNC(B([O-])O)C(=O)O | O | 340.9 |